## Computed conformers (gas phase, atoms numbered as in the SMILES, hydrogens last, from a machine-learned potential, ±0.4 kJ/mol)

### C=C[C@@H](S)C[C@@H](C=C)S(C)(=O)=O

conformer: shape | relative energy (kJ/mol)
- 1: C1-C2-C3-S4 117°; C2-C3-S4-H17 65°; C2-C3-C5-C6 62°; C3-C5-C6-C7 73°; C5-C6-C7-C8 11° | 0.0
- 2: C1-C2-C3-S4 119°; C2-C3-S4-H17 -53°; C2-C3-C5-C6 67°; C3-C5-C6-C7 68°; C5-C6-C7-C8 -141° | 0.7
- 3: C1-C2-C3-S4 -119°; C2-C3-S4-H17 57°; C2-C3-C5-C6 175°; C3-C5-C6-C7 159°; C5-C6-C7-C8 9° | 2.5
- 4: C1-C2-C3-S4 117°; C2-C3-S4-H17 66°; C2-C3-C5-C6 64°; C3-C5-C6-C7 67°; C5-C6-C7-C8 -137° | 2.6
- 5: C1-C2-C3-S4 118°; C2-C3-S4-H17 -54°; C2-C3-C5-C6 65°; C3-C5-C6-C7 66°; C5-C6-C7-C8 51° | 2.8

### C=C[C@@H](S)C[C@H](C=C)[S@@](C)=O

- 1: C1-C2-C3-S4 116°; C2-C3-S4-H16 69°; C2-C3-C5-C6 176°; C3-C5-C6-C7 -65°; C5-C6-C7-C8 122° | 0.0
- 2: C1-C2-C3-S4 -115°; C2-C3-S4-H16 56°; C2-C3-C5-C6 67°; C3-C5-C6-C7 -155°; C5-C6-C7-C8 126° | 3.3
- 3: C1-C2-C3-S4 116°; C2-C3-S4-H16 69°; C2-C3-C5-C6 177°; C3-C5-C6-C7 -63°; C5-C6-C7-C8 -37° | 5.2
- 4: C1-C2-C3-S4 111°; C2-C3-S4-H16 -53°; C2-C3-C5-C6 63°; C3-C5-C6-C7 44°; C5-C6-C7-C8 119° | 6.4
- 5: C1-C2-C3-S4 122°; C2-C3-S4-H16 177°; C2-C3-C5-C6 64°; C3-C5-C6-C7 -159°; C5-C6-C7-C8 -31° | 7.3